Reaction enthalpies from bond strengths (calculated, isolated molecules, 298.15 K, bond dissociation enthalpies in kcal/mol, ±0.5 kcal/mol)

CS(=O)(=O)C1C=CCCC1 + hydrogen peroxide, OO → CS(=O)(=O)C1C=CCC(O)C1 + water, O: ΔH -65.0 kcal/mol
  broken: C-H in CS(=O)(=O)C1C=CCCC1 98.2, O-O in hydrogen peroxide, OO 50.1
  formed: C-O in CS(=O)(=O)C1C=CCC(O)C1 94.7, H-O in water, O 118.6